Conformers, calculated (isolated molecules, atoms numbered as in the SMILES, hydrogens last, ±0.4 kJ/mol)

CC(=O)N(C)Cc1ccc(C(F)(F)F)cc1

conformer,shape,ΔE (kJ/mol)
1,C1-C2-N4-C5 11°; C2-N4-C6-C7 -95°; N4-C6-C7-C8 -109°; C9-C10-C11-F12 -26°,0.00
2,C1-C2-N4-C5 13°; C2-N4-C6-C7 -94°; N4-C6-C7-C8 -108°; C9-C10-C11-F12 18°,0.08
3,C1-C2-N4-C5 11°; C2-N4-C6-C7 -95°; N4-C6-C7-C8 -109°; C9-C10-C11-F12 164°,0.22
4,C1-C2-N4-C5 7°; C2-N4-C6-C7 -99°; N4-C6-C7-C8 -120°; C9-C10-C11-F12 -143°,0.27

CC(=O)N(C)Cc1ccc(C)cc1

conformer,shape,ΔE (kJ/mol)
1,C1-C2-N4-C5 -10°; C2-N4-C6-C7 97°; N4-C6-C7-C8 112°,0.00
2,C1-C2-N4-C5 -12°; C2-N4-C6-C7 97°; N4-C6-C7-C8 -69°,0.01
3,C1-C2-N4-C5 12°; C2-N4-C6-C7 -94°; N4-C6-C7-C8 -103°,0.26
4,C1-C2-N4-C5 176°; C2-N4-C6-C7 91°; N4-C6-C7-C8 -21°,1.45
5,C1-C2-N4-C5 -177°; C2-N4-C6-C7 -92°; N4-C6-C7-C8 21°,1.54

CC(=O)N(C)Cc1ccccc1

conformer,shape,ΔE (kJ/mol)
1,C1-C2-N4-C5 11°; C2-N4-C6-C7 -97°; N4-C6-C7-C8 -106°,0.00
2,C1-C2-N4-C5 9°; C2-N4-C6-C7 -99°; N4-C6-C7-C8 66°,0.02
3,C1-C2-N4-C5 -176°; C2-N4-C6-C7 -91°; N4-C6-C7-C8 20°,1.50
4,C1-C2-N4-C5 -176°; C2-N4-C6-C7 -96°; N4-C6-C7-C8 -149°,2.06

CC(=O)NCC(=O)N(C)CB(O)O

conformer,shape,ΔE (kJ/mol)
1,C1-C2-N4-C5 180°; C2-N4-C5-C6 180°; N4-C5-C6-O7 -3°; C5-C6-N8-C9 1°; C6-N8-C10-B11 -73°; hydrogen bond O13-H···O7 1.84 Å,0.00
2,C1-C2-N4-C5 -176°; C2-N4-C5-C6 171°; N4-C5-C6-O7 1°; C5-C6-N8-C9 -7°; C6-N8-C10-B11 -111°,23.98
3,C1-C2-N4-C5 -174°; C2-N4-C5-C6 -125°; N4-C5-C6-O7 -120°; C5-C6-N8-C9 177°; C6-N8-C10-B11 -98°,24.01
4,C1-C2-N4-C5 -174°; C2-N4-C5-C6 -125°; N4-C5-C6-O7 -119°; C5-C6-N8-C9 177°; C6-N8-C10-B11 -96°,24.02